# Calculated bond strengths (isolated molecules, 298.15 K, some bonds left out, from a machine-learned potential, ±1.8 kJ/mol)

## NC(N)CCl

bond: radicals formed; bond dissociation enthalpy (kJ/mol)
N-H: [NH]C(N)CCl + hydrogen atom ([H]); 428
C-H: NC(N)[CH]Cl + hydrogen atom ([H]); 415
C-Cl: [CH2]C(N)N + chlorine atom ([Cl]); 360
C-C: N[CH]N + [CH2]Cl; 348
C-N: amino radical ([NH2]) + N[CH]CCl; 337

## NC(O)CB(O)O

B-O: NC(O)C[B]O + hydroxyl radical ([OH]); 645
O-H: NC(O)CB([O])O + hydrogen atom ([H]); 489
C-B: [CH2]C(N)O + O[B]O; 456
O-H: NC([O])CB(O)O + hydrogen atom ([H]); 442
N-H: [NH]C(O)CB(O)O + hydrogen atom ([H]); 430
C-H: NC(O)[CH]B(O)O + hydrogen atom ([H]); 407
C-O: N[CH]CB(O)O + hydroxyl radical ([OH]); 401
C-H: N[C](O)CB(O)O + hydrogen atom ([H]); 396
C-N: amino radical ([NH2]) + O[CH]CB(O)O; 380
C-C: N[CH]O + [CH2]B(O)O; 365